## Electron affinities of radicals, computed (gas phase, 298.15 K, ±2 kJ/mol)

| radical | anion | electron affinity (kJ/mol) |
| --- | --- | --- |
| C=COC(C=C[CH]C(C)=O)N(C)C | C=COC(C=C[CH-]C(C)=O)N(C)C | 189.5 |
| [CH2]C(=O)CC=CC(OC=C)N(C)C | C=COC(C=CCC([CH2-])=O)N(C)C | 198.4 |
| [C]#CC1C=CCCC1C(F)(F)F | [C-]#CC1C=CCCC1C(F)(F)F | 312.8 |
| COc1ccc(CC([O])CF)cc1 | COc1ccc(CC([O-])CF)cc1 | 242.9 |
| Cc1ccc(C[S])cc1 | Cc1ccc(C[S-])cc1 | 210.7 |